## Computed reaction enthalpies from bond strengths (gas phase, 298.15 K, bond dissociation enthalpies in kcal/mol, machine-learned potential, ±0.5 kcal/mol)

NCC(N)CF + hydrogen sulfide, S → NS + NCCCF; broken N-C in NCC(N)CF 88.2, S-H in hydrogen sulfide, S 90.9; formed N-S in NS 66.6, C-H in NCCCF 100.3; ΔH 179.1 - 166.9 = 12.2 kcal/mol

CCc1ccncc1OC + hydrogen fluoride, F → fluoromethane, CF + CCc1ccncc1O; broken C-O in CCc1ccncc1OC 63.9, F-H in hydrogen fluoride, F 136.3; formed C-F in fluoromethane, CF 110.3, O-H in CCc1ccncc1O 86.7; ΔH 200.2 - 197.0 = 3.2 kcal/mol